Computed reaction enthalpies from bond strengths (gas phase, 298.15 K, bond dissociation enthalpies in kJ/mol, ±2 kJ/mol)

Nc1cccc(C=O)n1 + N → NC(=O)c1cccc(N)n1 + [H][H]; broken C-H in Nc1cccc(C=O)n1 389.5, N-H in N 448.6; formed C-N in NC(=O)c1cccc(N)n1 435.8, H-H in [H][H] 435.4; ΔH 838.1 - 871.2 = -33.1 kJ/mol